Vibrations, computed (isolated molecules, harmonic)

NCOC(=O)c1ccccc1, C8H9NO2:

Harmonic vibrations (cm^-1): 40, 81, 100, 114, 191, 275, 325, 387, 411, 412, 450, 515, 625, 683, 699, 722, 802, 821, 868, 869, 934, 949, 959, 1001, 1014, 1019, 1047, 1096, 1136, 1175, 1192, 1198, 1261, 1311, 1336, 1349, 1389, 1426, 1485, 1518, 1530, 1633, 1652, 1680, 1768, 3096, 3156, 3184, 3196, 3205, 3215, 3220, 3538, 3629
Zero-point energy: 4.394 eV
Entropy at 298.15 K (vibrations below 60 cm^-1 counted as 60): 413.2 J/(mol K)
Rotational constants (GHz): 2.861, 0.602, 0.500

O=C(O)[C@@H]1CN[C@@H]2CCC[C@@H]2C1, C9H15NO2:

Harmonic vibrations (cm^-1): 51, 63, 132, 149, 229, 241, 314, 341, 356, 392, 455, 533, 584, 602, 636, 666, 701, 740, 786, 820, 824, 854, 883, 903, 916, 944, 958, 981, 1020, 1044, 1062, 1098, 1103, 1132, 1155, 1170, 1185, 1214, 1243, 1262, 1269, 1279, 1297, 1315, 1326, 1332, 1342, 1354, 1370, 1381, 1391, 1397, 1426, 1482, 1490, 1495, 1497, 1509, 1526, 1799, 3021, 3030, 3033, 3037, 3047, 3054, 3054, 3069, 3089, 3098, 3106, 3111, 3119, 3526, 3768
Zero-point energy: 6.520 eV
Entropy at 298.15 K (vibrations below 60 cm^-1 counted as 60): 420.4 J/(mol K)
Rotational constants (GHz): 1.514, 0.798, 0.738

O=C(O)[C@@H]1CN[C@@H]2CCC[C@H]2C1, C9H15NO2:

Harmonic vibrations (cm^-1): 41, 71, 99, 127, 215, 256, 320, 340, 356, 426, 435, 517, 538, 586, 604, 621, 706, 754, 771, 798, 850, 863, 901, 914, 920, 949, 968, 1002, 1026, 1044, 1098, 1121, 1133, 1151, 1161, 1169, 1188, 1200, 1234, 1257, 1271, 1276, 1295, 1314, 1328, 1330, 1342, 1347, 1368, 1385, 1400, 1413, 1426, 1482, 1492, 1495, 1499, 1503, 1522, 1801, 2968, 2984, 3029, 3034, 3038, 3042, 3052, 3067, 3092, 3094, 3107, 3109, 3121, 3506, 3768
Zero-point energy: 6.511 eV
Entropy at 298.15 K (vibrations below 60 cm^-1 counted as 60): 424.7 J/(mol K)
Rotational constants (GHz): 1.661, 0.681, 0.602

O=C(O)[C@@H]1CN[C@H]2CCC[C@H]2C1, C9H15NO2:

Harmonic vibrations (cm^-1): 36, 63, 100, 162, 173, 242, 296, 312, 331, 380, 485, 489, 590, 596, 626, 663, 689, 742, 783, 800, 848, 863, 893, 913, 944, 952, 985, 992, 1023, 1058, 1075, 1096, 1121, 1138, 1160, 1176, 1189, 1218, 1243, 1262, 1277, 1286, 1292, 1307, 1324, 1335, 1340, 1362, 1368, 1375, 1392, 1401, 1434, 1477, 1491, 1493, 1497, 1509, 1518, 1809, 2954, 2966, 3020, 3035, 3047, 3059, 3062, 3074, 3089, 3090, 3101, 3102, 3124, 3532, 3770
Zero-point energy: 6.510 eV
Entropy at 298.15 K (vibrations below 60 cm^-1 counted as 60): 427.3 J/(mol K)
Rotational constants (GHz): 2.185, 0.573, 0.503

CN(C)CC[C@@H]1CO1, C6H13NO:

Harmonic vibrations (cm^-1): 45, 59, 110, 201, 254, 266, 300, 358, 402, 440, 442, 575, 757, 803, 857, 914, 949, 981, 1052, 1069, 1094, 1108, 1118, 1130, 1160, 1175, 1188, 1216, 1279, 1291, 1313, 1315, 1360, 1413, 1442, 1458, 1471, 1478, 1495, 1499, 1509, 1511, 1518, 1536, 2927, 2933, 2940, 3046, 3074, 3078, 3084, 3094, 3108, 3127, 3130, 3156, 3202
Zero-point energy: 5.133 eV
Entropy at 298.15 K (vibrations below 60 cm^-1 counted as 60): 392.9 J/(mol K)
Rotational constants (GHz): 4.435, 1.039, 0.962